# Reaction thermochemistry (computed, isolated molecules, 298.15 K, ±2 kJ/mol)

reaction: type, ΔH (kJ/mol), Gibbs energy of reaction (kJ/mol)
CC(Cl)SCS + Cl (hydrogen chloride) → CCSCS + ClCl (chlorine): reverse of the chlorination of a saturated carbon, 127.3, 123.9
CCS(=O)CS + O (water) → CCSCS + OO (hydrogen peroxide): reverse of the oxidation of the sulfur atom with hydrogen peroxide, 222.6, 215.7
CC (ethane) + CSCS → CCSCS + C (methane): reverse of the exchange of groups with methane, -14.0, -10.2
SCSCCCl + Cl (hydrogen chloride) → CCSCS + ClCl (chlorine): reverse of the chlorination of a saturated carbon, 117.6, 116.1
CC (ethane) + CSCS(C)(=O)=O → CCSCS(C)(=O)=O + C (methane): reverse of the exchange of groups with methane, -14.0, -9.6
CCS(=O)CS(C)(=O)=O + O (water) → CCSCS(C)(=O)=O + OO (hydrogen peroxide): reverse of the oxidation of the sulfur atom with hydrogen peroxide, 207.0, 199.5
CS(=O)(=O)CSCCCl + Cl (hydrogen chloride) → CCSCS(C)(=O)=O + ClCl (chlorine): reverse of the chlorination of a saturated carbon, 115.5, 111.0
CC(Cl)SCS(C)(=O)=O + Cl (hydrogen chloride) → CCSCS(C)(=O)=O + ClCl (chlorine): reverse of the chlorination of a saturated carbon, 125.2, 121.6